Calculated bond dissociation enthalpies of O=NC(CCl)c1ccc(F)cc1 (gas phase, 298.15 K, some bonds left out, from a machine-learned potential, ±0.5 kcal/mol):

{"bond": "C-N", "radicals_formed": "[N]=O + Fc1ccc([CH]CCl)cc1", "bond_dissociation_enthalpy_kcal_per_mol": 26.5}
{"bond": "C-C", "radicals_formed": "O=N[CH]c1ccc(F)cc1 + [CH2]Cl", "bond_dissociation_enthalpy_kcal_per_mol": 54.3}
{"bond": "C-H", "radicals_formed": "O=N[C](CCl)c1ccc(F)cc1 + hydrogen atom, [H]", "bond_dissociation_enthalpy_kcal_per_mol": 65.5}
{"bond": "C-C", "radicals_formed": "O=N[CH]CCl + Fc1cc[c]cc1", "bond_dissociation_enthalpy_kcal_per_mol": 73.6}
{"bond": "C-H", "radicals_formed": "O=NC([CH]Cl)c1ccc(F)cc1 + hydrogen atom, [H]", "bond_dissociation_enthalpy_kcal_per_mol": 96.3}
{"bond": "C-H", "radicals_formed": "O=NC(CCl)c1[c]cc(F)cc1 + hydrogen atom, [H]", "bond_dissociation_enthalpy_kcal_per_mol": 113.5}
{"bond": "C-H", "radicals_formed": "O=NC(CCl)c1c[c]c(F)cc1 + hydrogen atom, [H]", "bond_dissociation_enthalpy_kcal_per_mol": 115.4}
{"bond": "C-F", "radicals_formed": "O=NC(CCl)c1cc[c]cc1 + fluorine atom, [F]", "bond_dissociation_enthalpy_kcal_per_mol": 126.5}